# Bond lengths and angles, calculated (isolated molecules, atoms numbered as in the SMILES, hydrogens last)

## C#CC[C@H](C)CS(C)(=O)=O

| bond | length (Å) |
| --- | --- |
| C1#C2 | 1.206 |
| C2-C3 | 1.463 |
| C3-C4 | 1.536 |
| C4-C5 | 1.524 |
| C4-C6 | 1.525 |
| C6-S7 | 1.787 |
| S7-C8 | 1.768 |
| S7=O9 | 1.434 |
| S7=O10 | 1.437 |

| angle | value (degrees) |
| --- | --- |
| C1-C2-C3 | 177.9 |
| C2-C3-C4 | 113.0 |
| C3-C4-C5 | 110.9 |
| C3-C4-C6 | 113.4 |
| C5-C4-C6 | 109.0 |
| C4-C6-S7 | 115.8 |
| C6-S7-C8 | 105.3 |
| C6-S7-O9 | 107.1 |
| C6-S7-O10 | 108.4 |
| C8-S7-O9 | 107.0 |
| C8-S7-O10 | 108.1 |
| O9-S7-O10 | 120.0 |

## C=CC[C@H](C)CBr

| bond | length (Å) |
| --- | --- |
| C1=C2 | 1.332 |
| C2-C3 | 1.496 |
| C3-C4 | 1.532 |
| C4-C5 | 1.522 |
| C4-C6 | 1.518 |
| C6-Br7 | 1.954 |

| angle | value (degrees) |
| --- | --- |
| C1-C2-C3 | 124.4 |
| C2-C3-C4 | 113.1 |
| C3-C4-C5 | 111.0 |
| C3-C4-C6 | 112.4 |
| C5-C4-C6 | 112.5 |
| C4-C6-Br7 | 113.1 |

## C=CC[C@H](C)CC(N)=O

| bond | length (Å) |
| --- | --- |
| C1=C2 | 1.332 |
| C2-C3 | 1.496 |
| C3-C4 | 1.532 |
| C4-C5 | 1.523 |
| C4-C6 | 1.524 |
| C6-C7 | 1.514 |
| C7-N8 | 1.362 |
| C7=O9 | 1.216 |

| angle | value (degrees) |
| --- | --- |
| C1-C2-C3 | 124.8 |
| C2-C3-C4 | 113.3 |
| C3-C4-C5 | 110.6 |
| C3-C4-C6 | 110.8 |
| C5-C4-C6 | 110.8 |
| C4-C6-C7 | 112.3 |
| C6-C7-N8 | 115.3 |
| C6-C7-O9 | 122.8 |
| N8-C7-O9 | 121.9 |

## C=CC[C@H](C)CCC

| bond | length (Å) |
| --- | --- |
| C1=C2 | 1.332 |
| C2-C3 | 1.496 |
| C3-C4 | 1.534 |
| C4-C5 | 1.524 |
| C4-C6 | 1.527 |
| C6-C7 | 1.523 |
| C7-C8 | 1.522 |

| angle | value (degrees) |
| --- | --- |
| C1-C2-C3 | 124.8 |
| C2-C3-C4 | 113.5 |
| C3-C4-C5 | 110.7 |
| C3-C4-C6 | 109.8 |
| C5-C4-C6 | 112.0 |
| C4-C6-C7 | 114.8 |
| C6-C7-C8 | 112.1 |

## C=CC[C@H](C)CCl

| bond | length (Å) |
| --- | --- |
| C1=C2 | 1.332 |
| C2-C3 | 1.496 |
| C3-C4 | 1.532 |
| C4-C5 | 1.522 |
| C4-C6 | 1.520 |
| C6-Cl7 | 1.793 |

| angle | value (degrees) |
| --- | --- |
| C1-C2-C3 | 124.4 |
| C2-C3-C4 | 113.0 |
| C3-C4-C5 | 111.1 |
| C3-C4-C6 | 112.2 |
| C5-C4-C6 | 112.1 |
| C4-C6-Cl7 | 112.6 |

## C=CC[C@H](C)CNC(C)=O

| bond | length (Å) |
| --- | --- |
| C1=C2 | 1.334 |
| C2-C3 | 1.497 |
| C3-C4 | 1.533 |
| C4-C5 | 1.523 |
| C4-C6 | 1.529 |
| C6-N7 | 1.449 |
| N7-C8 | 1.358 |
| C8-C9 | 1.509 |
| C8=O10 | 1.220 |

| angle | value (degrees) |
| --- | --- |
| C1-C2-C3 | 124.8 |
| C2-C3-C4 | 115.2 |
| C3-C4-C5 | 109.9 |
| C3-C4-C6 | 112.4 |
| C5-C4-C6 | 109.3 |
| C4-C6-N7 | 114.2 |
| C6-N7-C8 | 120.5 |
| N7-C8-C9 | 115.5 |
| N7-C8-O10 | 122.4 |
| C9-C8-O10 | 122.0 |